Geometry (calculated, isolated molecules, Å, at the energy minimum)

29
C12H16S
H -2.6697 2.4952 0.3442
H -0.8132 4.1111 0.6117
C 1.6081 -1.3763 -2.1446
H -0.1798 0.4555 -3.1263
H 2.3647 -1.7099 -1.4351
H 1.6235 -1.3550 0.7429
H 0.7488 0.1177 -0.8694
C -0.1252 -1.7399 -0.4344
H -0.9894 -1.1174 -3.0583
C -0.3358 0.3997 1.6488
H 2.0661 -0.6514 -2.8161
S -1.4125 -2.6992 -0.6899
H -2.3612 0.1355 1.0008
H 1.6476 0.9942 2.2146
C 0.6349 -1.8028 0.8675
C -0.6303 -0.2810 -2.4610
H 0.7556 -2.8427 1.1671
C -1.7219 2.1705 0.7500
C 0.7010 1.3219 1.8020
C -1.5494 0.8410 1.1234
H 0.4501 -1.1433 2.9047
H -1.4885 0.1743 -1.9690
C 0.3965 -0.7454 -1.4438
H 1.2858 -2.2365 -2.7313
H 1.3448 3.3531 1.5599
C -0.1217 -1.0516 1.9801
C 0.5330 2.6509 1.4316
H -1.0816 -1.5461 2.1301
C -0.6802 3.0782 0.8999

Structure: CC(C)C(=S)CCc1ccccc1

18
C5H9NO2S
C -1.1691 -0.8213 -2.1643
H -1.4542 -1.2018 -3.1403
C 0.6755 1.2558 0.6105
H 0.8116 1.1239 2.7011
C 1.2589 0.6319 1.8337
H -1.8916 -0.8866 0.0741
N 0.0815 0.5342 -0.2532
H 1.5371 -1.3739 1.0712
O -1.3992 1.2983 -3.2526
H 1.5415 -1.2525 2.8326
C 1.0802 -0.8745 1.9229
S -2.5339 -1.2385 -1.0443
H 0.7617 2.3288 0.4575
O -0.3805 1.3558 -1.3103
C -1.0073 0.6681 -2.3147
H -0.2571 -1.2993 -1.8253
H 0.0259 -1.1442 1.9373
H 2.3190 0.8957 1.8641

Structure: CC/C=N/OC(=O)CS

18
C5H9NO2S
H -0.7537 2.1185 0.3533
H 1.0390 3.2830 -0.9244
C 0.8084 2.2395 -1.1277
C 0.2714 -1.1138 1.7853
H -1.3273 2.5560 -1.2570
O 0.8208 -0.8176 2.8056
C -0.6299 1.9234 -0.7098
N -0.6928 -0.5194 -0.2605
H -1.4754 0.2218 -1.9047
H -1.1128 -2.5744 0.9960
O -0.0138 -0.0990 0.9100
C -0.1085 -2.5177 1.3998
H -0.0286 -3.1169 2.3016
H 0.9567 2.0599 -2.1916
H 0.6339 -2.5290 -0.8344
H 1.5077 1.6179 -0.5730
C -0.9669 0.4945 -0.9870
S 1.0717 -3.2267 0.2185

Structure: CC/C=N\OC(=O)CS

44
C14H25NOS3
C -0.5568 1.2882 0.7929
C -0.6746 -0.9047 -3.2065
H 0.6118 2.7928 4.4034
H -1.3623 -1.3289 -3.9359
C -1.9016 -3.4546 -0.7798
H 1.2012 4.2196 1.3309
H -1.3676 -3.2354 -2.8354
H -2.0586 0.1382 -0.2214
C 1.7153 1.1533 -1.4075
S 1.5224 -0.6013 -1.0180
H -0.1176 3.0561 -0.2879
S 0.0793 -5.3531 -1.5734
H 2.6741 1.1933 -1.9252
H -0.3485 -1.4939 0.0594
O 1.5550 2.6694 2.5720
H -0.8033 -0.4521 2.0124
H -0.8274 0.1734 -3.1939
N -0.9760 -1.4586 -1.8985
H -1.1822 1.7279 3.3108
H -2.8778 -3.6710 -1.2067
C -1.0362 0.4700 -0.4175
H 1.0177 -3.4484 -2.6687
H 0.9568 1.4635 -2.1272
C 0.4139 2.4264 0.4381
H -1.4605 1.8126 1.1275
C 0.4236 -3.5937 -1.7672
C 0.6890 3.3117 1.6546
C -0.2943 -0.8121 -0.7895
H 0.8752 0.0266 1.8400
C 0.9275 2.0393 3.6725
C -0.1360 0.4136 1.9812
H 0.3554 -1.0959 -3.5289
H 2.2552 2.9872 -0.4589
C -0.2582 1.1450 3.3185
H -0.3644 0.4232 4.1309
C -0.9540 -2.9152 -1.8789
H 0.9886 -3.2523 -0.9008
H -0.2449 3.6110 2.1421
H 2.3911 1.5801 0.5726
H -2.0265 -2.7230 0.0160
S -1.2012 -4.9449 -0.0049
H -1.1004 1.1226 -1.2906
H 1.7171 1.4435 4.1282
C 1.7605 2.0507 -0.1808

Structure: CN(C1CSSC1)[C@@H]1C[C@H]2CCCOC[C@H]2CCS1

47
C15H24ClFN2O3S
C 0.0461 1.3802 1.4738
H -0.6715 -3.3215 -3.4540
H -1.6798 0.3916 -2.7098
H -3.3811 2.8377 0.1902
H 0.9065 -0.0733 -1.5915
Cl -1.4296 0.1172 3.3972
N 2.2916 2.2842 -0.0476
C 2.9408 -1.6479 0.2879
S 3.3151 -0.1053 -0.5666
O -1.0178 -0.3491 -0.9100
H 0.2449 -3.5312 0.7331
H 3.3340 -1.5918 1.3159
C -0.9880 -2.6626 -2.6517
H 1.8412 -4.0130 0.1425
H 2.6149 0.8539 1.4881
F -3.6553 0.8316 1.8833
C -1.5298 -0.5587 -2.1926
C 0.7763 0.4162 0.4931
C 0.1939 0.3976 -0.9178
C 1.6576 3.2024 0.8947
H -3.0701 -1.4838 -0.9941
C -2.7811 -1.4299 -2.0444
C -2.8193 1.9219 0.0037
H -3.4437 1.2609 -0.5974
C -1.3542 0.9830 1.8865
H -0.2506 -1.3529 1.1487
H -3.6126 -1.0702 -2.6471
O -2.3889 -2.7069 -2.5351
H 1.6511 -3.4261 1.8092
H 1.1798 -0.9550 2.1078
H -0.5056 -2.9185 -1.7029
H 1.7650 4.2174 0.5149
C 0.1872 2.8436 1.0366
H -0.3066 3.0359 0.0874
H 0.6174 1.3076 2.4055
H 0.0050 1.4120 -1.2822
H 2.1340 3.1590 1.8861
C 0.7759 -0.9988 1.0802
C 1.3083 -3.3010 0.7711
H 3.2597 2.5464 -0.1877
C -2.5184 1.2428 1.2874
H 3.4854 -2.4245 -0.2471
H -0.2805 3.4841 1.7855
C 2.2317 0.9246 0.4554
H -1.9255 2.1537 -0.5589
N 1.5251 -1.9517 0.2722
O -0.6783 -1.3318 -2.9996

Structure: C/C(F)=C(/Cl)[C@@H]1CCN[C@@H]2SCN(C)C[C@]21CO[C@@H]1COCO1